## Electron affinities of radicals, calculated (isolated molecules, 298.15 K, machine-learned potential, ±0.5 kcal/mol)

radical: anion, electron affinity (kcal/mol)
- CC[N]C(=O)OCO: CC[N-]C(=O)OCO, 69.2
- CCNC(=O)OC[O]: CCNC(=O)OC[O-], 69.8